**Electron affinities of radicals (calculated, gas phase, 298.15 K, from a machine-learned potential, ±0.5 kcal/mol)**

| radical | anion | electron affinity (kcal/mol) |
| --- | --- | --- |
| CC(C[O])CCCN | CC(C[O-])CCCN | 51.4 |
| CC(C[O])CCCO | CC(C[O-])CCCO | 61.8 |
| CC(CO)CCC[O] | CC(CO)CCC[O-] | 62.7 |
| CC(C[O])CCF | CC(C[O-])CCF | 49.3 |
| CC(C[O])CCN(C)C | CC(C[O-])CCN(C)C | 45.1 |